# Bond dissociation enthalpy by substituent (computed, gas phase, 298.15 K, ±0.02 eV)

substituent: molecule; product; bond dissociation enthalpy (eV)
- aminomethyl: CC(=O)c1cccc2cc(CN)[nH]c12; CC(=O)c1[c]ccc2cc(CN)[nH]c12 + [H]; 4.867
- acetyl: CC(=O)c1cc2cccc(C(C)=O)c2[nH]1; CC(=O)c1cc2cc[c]c(C(C)=O)c2[nH]1 + [H]; 4.868
- cyclopropyl: CC(=O)c1cccc2cc(C3CC3)[nH]c12; CC(=O)c1[c]ccc2cc(C3CC3)[nH]c12 + [H]; 4.870
- isopropyl: CC(=O)c1cccc2cc(C(C)C)[nH]c12; CC(=O)c1[c]ccc2cc(C(C)C)[nH]c12 + [H]; 4.870
- tert-butyl: CC(=O)c1cccc2cc(C(C)(C)C)[nH]c12; CC(=O)c1[c]ccc2cc(C(C)(C)C)[nH]c12 + [H]; 4.870
- formyl: CC(=O)c1cccc2cc(C=O)[nH]c12; CC(=O)c1[c]ccc2cc(C=O)[nH]c12 + [H]; 4.870
- hydroxymethyl: CC(=O)c1cccc2cc(CO)[nH]c12; CC(=O)c1[c]ccc2cc(CO)[nH]c12 + [H]; 4.870
- ethyl: CCc1cc2cccc(C(C)=O)c2[nH]1; CCc1cc2cc[c]c(C(C)=O)c2[nH]1 + [H]; 4.871
- H: CC(=O)c1cccc2cc[nH]c12; CC(=O)c1[c]ccc2cc[nH]c12 + [H]; 4.871
- methyl: CC(=O)c1cccc2cc(C)[nH]c12; CC(=O)c1[c]ccc2cc(C)[nH]c12 + [H]; 4.871
- phenyl: CC(=O)c1cccc2cc(-c3ccccc3)[nH]c12; CC(=O)c1[c]ccc2cc(-c3ccccc3)[nH]c12 + [H]; 4.872
- ethynyl: C#Cc1cc2cccc(C(C)=O)c2[nH]1; C#Cc1cc2cc[c]c(C(C)=O)c2[nH]1 + [H]; 4.872
- dimethylamino: CC(=O)c1cccc2cc(N(C)C)[nH]c12; CC(=O)c1[c]ccc2cc(N(C)C)[nH]c12 + [H]; 4.874
- methylsulfonyl: CC(=O)c1cccc2cc(S(C)(=O)=O)[nH]c12; CC(=O)c1[c]ccc2cc(S(C)(=O)=O)[nH]c12 + [H]; 4.876
- trifluoromethyl: CC(=O)c1cccc2cc(C(F)(F)F)[nH]c12; CC(=O)c1[c]ccc2cc(C(F)(F)F)[nH]c12 + [H]; 4.877
- acetoxy: CC(=O)Oc1cc2cccc(C(C)=O)c2[nH]1; CC(=O)Oc1cc2cc[c]c(C(C)=O)c2[nH]1 + [H]; 4.877
- bromo: CC(=O)c1cccc2cc(Br)[nH]c12; CC(=O)c1[c]ccc2cc(Br)[nH]c12 + [H]; 4.878
- amino: CC(=O)c1cccc2cc(N)[nH]c12; CC(=O)c1[c]ccc2cc(N)[nH]c12 + [H]; 4.879
- hydroxy: CC(=O)c1cccc2cc(O)[nH]c12; CC(=O)c1[c]ccc2cc(O)[nH]c12 + [H]; 4.881
- fluoro: CC(=O)c1cccc2cc(F)[nH]c12; CC(=O)c1[c]ccc2cc(F)[nH]c12 + [H]; 4.881